# Computed proton affinities (isolated molecules, 298.15 K, ±0.5 kcal/mol)

## CC(=O)CC(Br)C#N

ion formed	atom	proton affinity (kcal/mol)
CC(=O)CC(Br)C#[NH+]	N	190.9
CC(=[OH+])CC(Br)C#N	O	188.8

## NCc1cccc(Br)n1

ion formed	atom	proton affinity (kcal/mol)
NCc1cccc(Br)[nH+]1	N	228.2
[NH3+]Cc1cccc(Br)n1	N	224.4